Bonds broken and formed, computed (isolated molecules, 298.15 K, bond dissociation enthalpies in kcal/mol, ±0.5 kcal/mol)

C#CCCC(Cl)CO + [H][H] → C#CCC + OCCCl; broken C-C in C#CCCC(Cl)CO 91.3, H-H in [H][H] 104.1; formed C-H in C#CCC 102.4, C-H in OCCCl 99.1; ΔH 195.4 - 201.5 = -6.1 kcal/mol

C=CC(CCCl)CC(=O)O + [H][H] → CCCl + C=CCCC(=O)O; broken C-C in C=CC(CCCl)CC(=O)O 74.6, H-H in [H][H] 104.1; formed C-H in CCCl 101.5, C-H in C=CCCC(=O)O 85.6; ΔH 178.7 - 187.1 = -8.4 kcal/mol